Isomers, calculated (isolated molecules, 298.15 K)

C14H15N3O (±0.3 kcal/mol)

isomer	ΔH relative to the lowest isomer listed (kcal/mol)
O/N=C\c1ccc(CCCc2ccncc2)cn1	0.9
O/N=C/c1ccc(CCCc2ccncc2)cn1	0.0

C9H9N3OS (±0.6 kcal/mol)

isomer	ΔH relative to the lowest isomer listed (kcal/mol)
N#CCNC(=S)NOc1ccccc1	73.6
COc1ccc(NC(=S)NC#N)cc1	47.9
CC(=O)Nc1nc2ccc(S)cc2[nH]1	0.0

C7H8Cl2O (±0.5 kcal/mol)

isomer	ΔH relative to the lowest isomer listed (kcal/mol)
CC(C)c1oc(Cl)cc1Cl	2.6
ClC(Cl)CCc1ccco1	0.0

C15H26N2O3S (±0.9 kcal/mol)

isomer	ΔH relative to the lowest isomer listed (kcal/mol)
NS(=O)(=O)[C@@H]1CCC[C@@H](C[C@@H]2C[C@H]3C[C@H](/C=N\O)[C@H]3C2)C1	35.2
COC(=O)[C@@]1(NC[C@H]2SC[C@@H]3CCCCN[C@H]32)CCCO1	0.0

C10H9N5O2S (±0.8 kcal/mol)

isomer	ΔH relative to the lowest isomer listed (kcal/mol)
NS(=O)(=O)c1cccc(/C=N/c2cnncn2)c1	46.3
NS(=O)(=O)c1cccc(/N=N/c2ccncn2)c1	45.8
NS(=O)(=O)c1nccc(/C=N/c2ccccn2)n1	30.0
O=C(O[C@@H]1CCc2nncnc2C1)c1ncsn1	27.1
O=C(O)n1cnc(C[C@@H]2CSc3nccnc32)n1	0.0

C10H17ClOS (±0.6 kcal/mol)

isomer	ΔH relative to the lowest isomer listed (kcal/mol)
CC(C)(CC=O)[C@@H]1CCCS[C@@H]1Cl	14.6
OC[C@@H]1CCC[C@@H]2C[C@H](Cl)CS[C@@H]12	0.0

C6H7F3O (±0.2 kcal/mol)

isomer	ΔH relative to the lowest isomer listed (kcal/mol)
C/C(=C/[C@@H]1CO1)C(F)(F)F	2.0
C/C(=C\[C@@H]1CO1)C(F)(F)F	0.0

C8H10O (±0.19 kcal/mol)

isomer	ΔH relative to the lowest isomer listed (kcal/mol)
C#CC/C(O)=C\CC=C	2.8
C#CC/C(O)=C/CC=C	0.0